Geometry, computed (gas phase, Å, at the energy minimum):

C[C@@]1(/C=C\c2cncc3c2CC3)C[C@@H]1CO, C14H17NO

33
C14H17NO
H -2.6268 -0.7535 -2.9178
H 0.7904 0.1645 2.7705
C -0.0704 -2.7888 -2.6799
H 2.9853 2.7292 0.0556
N 1.1009 -3.0051 -2.0584
H -2.8283 -1.2938 0.0801
C -2.2019 -0.8811 -0.7094
C 0.5172 0.0305 1.7259
C 2.4506 2.0772 0.7444
H -1.1451 1.9469 2.7797
H 2.6817 1.0431 0.4734
C 1.2951 -2.4803 -0.8458
C -1.0395 -2.0324 -2.0520
C 0.7249 -1.1910 1.2138
C -0.8133 -1.4837 -0.7984
H -0.1916 -3.2397 -3.6560
H 1.2095 -1.9183 1.8563
H -0.5956 2.0306 -0.9228
H -1.5970 2.7113 1.2551
C 0.3854 -1.6781 -0.1307
C 0.9734 2.3129 0.6347
H -3.2405 -2.2456 -2.1770
H 2.2559 -2.7042 -0.3948
H -2.2373 0.2048 -0.6655
C -0.0228 1.2525 1.0769
O 2.9609 2.3874 2.0341
H -2.1085 1.0545 1.6023
H 0.7488 0.8029 -0.9639
H 0.6645 3.3349 0.8162
C 0.1957 1.5279 -0.3847
C -1.2934 1.7700 1.7134
C -2.4561 -1.4925 -2.1375
H 2.5277 1.8066 2.6624

Rotational constants (GHz): 0.929, 0.356, 0.302

C[C@@]1(/C=C\c2cncc3c2CC3)C[C@H]1CO, C14H17NO

33
C14H17NO
H -0.3692 -0.6774 4.3347
C -0.6840 -0.4446 1.0895
C 0.6683 -1.3025 -1.6372
H 1.2035 0.5128 -0.5168
H 2.8531 -1.2049 -1.1865
C 0.4505 -2.1097 -0.4027
C -1.0128 1.4824 2.5197
H -1.6360 -0.1266 -0.8097
C -0.5370 0.1961 2.3085
H -1.2367 -1.5810 -2.6169
C -0.4841 1.5439 3.9427
H -0.0309 -2.8171 -2.9883
H 0.0852 -1.2171 -3.7196
N -1.8488 1.5617 0.3255
C -0.1054 -1.7509 0.7656
O -0.6812 1.4764 -2.5836
H 1.2983 2.0696 -2.3951
C 0.7007 1.1663 -2.5534
H 0.9348 0.8028 -3.5528
H 1.1508 0.0034 3.7213
H 0.2843 2.2926 4.1236
H -0.1008 -2.4802 1.5680
C -1.4170 0.3084 0.1562
C 1.1032 0.1357 -1.5263
C -0.1778 -1.7507 -2.8092
H -1.2439 1.6126 4.7183
H 2.4327 -0.9451 -2.9448
C 2.1053 -0.9236 -1.9137
C -1.6420 2.1749 1.5058
H 0.8149 -3.1309 -0.4739
H -0.9564 1.8370 -1.7336
C 0.0660 0.0889 3.6959
H -1.9873 3.1967 1.5886

Rotational constants (GHz): 0.937, 0.385, 0.320

CS[C@@H]1CCCS[C@@H]1C(C)(C)C, C10H20S2

32
C10H20S2
H 2.7982 -1.4974 0.5179
H -1.0728 -1.0466 0.6450
H 0.0517 1.0248 1.2902
H -2.6516 2.0753 -0.7877
H -2.4678 -1.5135 -1.6207
S 0.3409 -1.8225 -1.0845
H -1.6784 1.2151 -2.8942
H 2.6530 2.0157 1.8015
H -2.2116 1.3751 0.7692
H -1.0108 2.2764 -0.1769
H -3.1869 -0.7633 -0.1900
H 0.4636 -1.0574 2.4317
H 2.9813 3.0444 0.4027
C -2.7097 -0.5610 -1.1506
H -0.0183 1.2720 -2.2871
H 0.2588 -3.1565 0.9011
H 1.9356 -0.1050 2.3728
C 1.9817 -1.8659 1.1398
H -0.6785 -0.2334 -2.9337
H 1.3594 3.0292 1.1152
C 0.5789 0.2445 0.7375
C 1.0657 -2.7368 0.2958
H -3.4293 -0.0394 -1.7825
C 2.2319 2.4201 0.8833
H 1.6127 -3.5643 -0.1537
C -1.8485 1.5812 -0.2396
S 1.8120 1.1124 -0.2846
H 2.4189 -2.4723 1.9365
C -0.9128 0.6579 -2.3513
C -1.4538 0.2957 -0.9664
C 1.2446 -0.6852 1.7591
C -0.4582 -0.5194 -0.0956

Rotational constants (GHz): 0.835, 0.691, 0.477